# Isomers (calculated, gas phase, 298.15 K)

## C6H10N4O2S2 (±0.2 kcal/mol)

isomer	ΔH relative to the lowest isomer listed (kcal/mol)
CC/C(CSc1nnc(NO)s1)=N/O	0.0
CC/C(CSc1nnc(NO)s1)=N\O	0.1

## C7H14N2O3 (±0.5 kcal/mol)

isomer	ΔH relative to the lowest isomer listed (kcal/mol)
CC(C)[C@@H](N)C(=O)OCC(N)=O	0.0
CN(C)CN(C)C(=O)CC(=O)O	13.1
CC(=O)N[C@@H](O)N1CCCOC1	18.9
CO[C@@]1(CN)NCC[C@@H]1C(=O)O	19.4
CN(C)[C@@H](CO)C(=O)NCC=O	30.9
NC(=O)N(O)[C@@H]1CCCOCC1	47.6
CC(C)(C)CN(C=O)C[N+](=O)[O-]	74.0
CC(C)(C)COC(=N)C[N+](=O)[O-]	84.0

## C5H6O3S (±0.19 kcal/mol)

isomer	ΔH relative to the lowest isomer listed (kcal/mol)
O=C[C@@H](/C=C\S)C(=O)O	0.0
O=C[C@@H](/C=C/S)C(=O)O	1.4

## C6H13NO2Si (±0.2 kcal/mol)

isomer	ΔH relative to the lowest isomer listed (kcal/mol)
C[Si](C)(C)O/C=C\C(N)=O	0.0
C[Si](C)(C)O/C=C/C(N)=O	0.0

## C15H17NO (±0.7 kcal/mol)

isomer	ΔH relative to the lowest isomer listed (kcal/mol)
c1ccc2c(O[C@@H]3CCCNC3)cccc2c1	0.0
CN(C[C@@H](O)c1ccccc1)c1ccccc1	7.6

## C7H12N2O3 (±0.2 kcal/mol)

isomer	ΔH relative to the lowest isomer listed (kcal/mol)
CN(C)CC(=O)O/N=C/[C@@H]1CO1	0.0
CN(C)CC(=O)O/N=C\[C@@H]1CO1	0.8

## C11H12O2 (±0.2 kcal/mol)

isomer	ΔH relative to the lowest isomer listed (kcal/mol)
COC/C=C/c1cccc(C=O)c1	0.0
COC/C=C\c1cccc(C=O)c1	1.4

## C14H21O2P (±0.3 kcal/mol)

isomer	ΔH relative to the lowest isomer listed (kcal/mol)
CCC[C@@H](C)c1cccc([P@](C)CC(=O)O)c1	0.0
CCC[C@@H](C)c1cccc([P@@](C)CC(=O)O)c1	0.4